# Bond dissociation enthalpy by substituent (calculated, gas phase, 298.15 K, ±2 kJ/mol)

| substituent | molecule | product | bond dissociation enthalpy (kJ/mol) |
| --- | --- | --- | --- |
| amino | COC(=O)c1cccc(N)c1 | [CH3] + Nc1cccc(C([O])=O)c1 | 365.0 |
| isopropyl | COC(=O)c1cccc(C(C)C)c1 | [CH3] + CC(C)c1cccc(C([O])=O)c1 | 365.3 |
| ethyl | CCc1cccc(C(=O)OC)c1 | CCc1cccc(C([O])=O)c1 + [CH3] | 365.3 |
| acetamido | COC(=O)c1cccc(NC(C)=O)c1 | [CH3] + CC(=O)Nc1cccc(C([O])=O)c1 | 367.5 |
| methylsulfonyl | COC(=O)c1cccc(S(C)(=O)=O)c1 | [CH3] + CS(=O)(=O)c1cccc(C([O])=O)c1 | 372.3 |

| substituent | molecule | product | bond dissociation enthalpy (kJ/mol) |
| --- | --- | --- | --- |
| isopropyl | CC(C)c1ccc(OC(F)(F)F)cc1 | CC(C)c1[c]cc(OC(F)(F)F)cc1 + [H] | 470.3 |
| 4-aminophenyl | Nc1ccc(-c2ccc(OC(F)(F)F)cc2)cc1 | Nc1ccc(-c2[c]cc(OC(F)(F)F)cc2)cc1 + [H] | 472.2 |
| H | trifluoromethoxybenzene, FC(F)(F)Oc1ccccc1 | FC(F)(F)Oc1c[c]ccc1 + [H] | 473.0 |
| phenoxy | FC(F)(F)Oc1ccc(Oc2ccccc2)cc1 | FC(F)(F)Oc1c[c]c(Oc2ccccc2)cc1 + [H] | 477.1 |
| ethynyl | C#Cc1ccc(OC(F)(F)F)cc1 | C#Cc1[c]cc(OC(F)(F)F)cc1 + [H] | 478.4 |

| substituent | molecule | product | bond dissociation enthalpy (kJ/mol) |
| --- | --- | --- | --- |
| acetoxy | CC(=O)OCC(O)CCN | CC(=O)OC[CH]O + [CH2]CN | 352.9 |
| aminomethyl | NCCC(O)CCN | [CH2]CN + NCC[CH]O | 357.9 |
| mercapto | NCCC(O)CS | [CH2]CN + O[CH]CS | 370.2 |
| chloro | NCCC(O)CCl | [CH2]CN + O[CH]CCl | 371.4 |
| carboxy | NCCC(O)CC(=O)O | [CH2]CN + O=C(O)C[CH]O | 374.3 |